Bond strengths of CP(C)c1nnns1, calculated (gas phase, 298.15 K, machine-learned potential, ±0.5 kcal/mol)

bond: radicals formed | bond dissociation enthalpy (kcal/mol)
- C-P: methyl radical ([CH3]) + C[P]c1nnns1 | 71.3
- C-P: C[P]C + [c]1nnns1 | 91.2
- C-H: [CH2]P(C)c1nnns1 + hydrogen atom ([H]) | 98.0